## Conformers, computed (gas phase, atoms numbered as in the SMILES, hydrogens last, machine-learned potential, ±0.004 eV)

### CS(=O)(=O)[C@@H]1CN(C(=O)O)[C@@](Cl)(C=O)C1

conformer: shape, energy above the lowest (eV)
- 1: C1-S2-C5-C6 -176°; C6-N7-C8-O9 169°; N7-C8-O10-H22 179°; N7-C11-C13-O14 72°, 0.000
- 2: C1-S2-C5-C6 -68°; C6-N7-C8-O9 168°; N7-C8-O10-H22 179°; N7-C11-C13-O14 62°, 0.017
- 3: C1-S2-C5-C6 -63°; C6-N7-C8-O9 -8°; N7-C8-O10-H22 -179°; N7-C11-C13-O14 37°, 0.042
- 4: C1-S2-C5-C6 -175°; C6-N7-C8-O9 -6°; N7-C8-O10-H22 -180°; N7-C11-C13-O14 73°, 0.063

### CS(=O)(=O)[C@@H]1CN(C(=O)O)[C@](Cl)(C=O)C1

- 1: C1-S2-C5-C6 -177°; C6-N7-C8-O9 178°; N7-C8-O10-H22 -178°; N7-C11-C13-O14 -75°, 0.000
- 2: C1-S2-C5-C6 -65°; C6-N7-C8-O9 178°; N7-C8-O10-H22 -178°; N7-C11-C13-O14 -72°, 0.013
- 3: C1-S2-C5-C6 -62°; C6-N7-C8-O9 -4°; N7-C8-O10-H22 178°; N7-C11-C13-O14 -68°, 0.054
- 4: C1-S2-C5-C6 -176°; C6-N7-C8-O9 -5°; N7-C8-O10-H22 178°; N7-C11-C13-O14 -72°, 0.067
- 5: C1-S2-C5-C6 163°; C6-N7-C8-O9 -175°; N7-C8-O10-H22 -178°; N7-C11-C13-O14 -136°, 0.091

### CS(=O)(=O)[C@@H]1CN(CO)CC[C@@]1(C(F)F)S(C)(=O)=O

- 1: C1-S2-C5-C6 -103°; C6-N7-C8-O9 70°; N7-C8-O9-H28 57°; C11-C12-C13-F14 53°; C11-C12-S16-C17 -138°; S2 on C5 equatorial; C8 on N7 equatorial; C13 on C12 axial; S16 on C12 equatorial, 0.000
- 2: C1-S2-C5-C6 -106°; C6-N7-C8-O9 68°; N7-C8-O9-H28 -143°; C11-C12-C13-F14 -65°; C11-C12-S16-C17 -138°; S2 on C5 equatorial; C8 on N7 equatorial; C13 on C12 axial; S16 on C12 equatorial, 0.103
- 3: C1-S2-C5-C6 -32°; C6-N7-C8-O9 61°; N7-C8-O9-H28 174°; C11-C12-C13-F14 169°; C11-C12-S16-C17 -87°; S2 on C5 axial; C8 on N7 equatorial; C13 on C12 equatorial; S16 on C12 axial, 0.155
- 4: C1-S2-C5-C6 -178°; C6-N7-C8-O9 -64°; N7-C8-O9-H28 84°; C11-C12-C13-F14 42°; C11-C12-S16-C17 -51°; S2 on C5 equatorial; C8 on N7 equatorial; C13 on C12 axial; S16 on C12 equatorial, 0.194
- 5: C1-S2-C5-C6 -27°; C6-N7-C8-O9 -165°; N7-C8-O9-H28 -146°; C11-C12-C13-F14 169°; C11-C12-S16-C17 -87°; S2 on C5 axial; C8 on N7 equatorial; C13 on C12 equatorial; S16 on C12 axial, 0.222

### CS(=O)(=O)[C@@H]1CN(CO)CC[C@]1(C(F)F)S(C)(=O)=O

- 1: C1-S2-C5-C6 -97°; C6-N7-C8-O9 71°; N7-C8-O9-H28 57°; C11-C12-C13-F14 65°; C11-C12-S16-C17 137°; S2 on C5 equatorial; C8 on N7 equatorial; C13 on C12 equatorial; S16 on C12 axial, 0.000
- 2: C1-S2-C5-C6 30°; C6-N7-C8-O9 67°; N7-C8-O9-H28 -159°; C11-C12-C13-F14 -55°; C11-C12-S16-C17 138°; S2 on C5 equatorial; C8 on N7 equatorial; C13 on C12 equatorial; S16 on C12 axial, 0.020
- 3: C1-S2-C5-C6 -74°; C6-N7-C8-O9 167°; N7-C8-O9-H28 -54°; C11-C12-C13-F14 -51°; C11-C12-S16-C17 159°; S2 on C5 equatorial; C8 on N7 equatorial; C13 on C12 equatorial; S16 on C12 axial, 0.020
- 4: C1-S2-C5-C6 61°; C6-N7-C8-O9 168°; N7-C8-O9-H28 158°; C11-C12-C13-F14 61°; C11-C12-S16-C17 38°; S2 on C5 equatorial; C8 on N7 equatorial; C13 on C12 equatorial; S16 on C12 axial, 0.021
- 5: C1-S2-C5-C6 -71°; C6-N7-C8-O9 167°; N7-C8-O9-H28 -56°; C11-C12-C13-F14 65°; C11-C12-S16-C17 43°; S2 on C5 equatorial; C8 on N7 equatorial; C13 on C12 equatorial; S16 on C12 axial, 0.081

### CS(=O)(=O)[C@@H]1CN[C@@](Cc2ccncn2)(OC(F)(F)F)[C@@H](C=O)C1

- 1: C1-S2-C5-C6 -73°; N7-C8-C9-C10 166°; C8-C9-C10-C11 -98°; N7-C8-O16-C17 -34°; C8-O16-C17-F18 -45°; hydrogen bond N7-H···O3 2.29 Å, 0.000
- 2: C1-S2-C5-C6 -67°; N7-C8-C9-C10 170°; C8-C9-C10-C11 -97°; N7-C8-O16-C17 -39°; C8-O16-C17-F18 -165°; S2 on C5 equatorial; C9 on C8 axial; O16 on C8 equatorial; C22 on C21 axial; hydrogen bond N7-H···O23 2.21 Å, 0.100
- 3: C1-S2-C5-C6 -76°; N7-C8-C9-C10 179°; C8-C9-C10-C11 113°; N7-C8-O16-C17 -49°; C8-O16-C17-F18 -39°; S2 on C5 axial; C9 on C8 equatorial; O16 on C8 axial; C22 on C21 equatorial; hydrogen bond N7-H···O4 2.25 Å, 0.126
- 4: C1-S2-C5-C6 -65°; N7-C8-C9-C10 58°; C8-C9-C10-C11 137°; N7-C8-O16-C17 -177°; C8-O16-C17-F18 -169°; S2 on C5 equatorial; C9 on C8 axial; O16 on C8 equatorial; C22 on C21 axial; hydrogen bond N7-H···N15 2.19 Å, 0.150
- 5: C1-S2-C5-C6 -170°; N7-C8-C9-C10 -62°; C8-C9-C10-C11 98°; N7-C8-O16-C17 -27°; C8-O16-C17-F18 -162°, 0.151

### CS(=O)(=O)[C@@H]1CN[C@@](Cc2ccncn2)(OC(F)(F)F)[C@H](C=O)C1

- 1: C1-S2-C5-C6 -71°; N7-C8-C9-C10 -63°; C8-C9-C10-C11 -111°; N7-C8-O16-C17 -75°; C8-O16-C17-F18 -80°; hydrogen bond N7-H···N15 2.07 Å, 0.000
- 2: C1-S2-C5-C6 -177°; N7-C8-C9-C10 -66°; C8-C9-C10-C11 88°; N7-C8-O16-C17 -77°; C8-O16-C17-F18 44°, 0.098
- 3: C1-S2-C5-C6 62°; N7-C8-C9-C10 49°; C8-C9-C10-C11 87°; N7-C8-O16-C17 33°; C8-O16-C17-F18 48°; S2 on C5 equatorial; C9 on C8 axial; O16 on C8 equatorial; C22 on C21 equatorial, 0.118
- 4: C1-S2-C5-C6 -177°; N7-C8-C9-C10 -180°; C8-C9-C10-C11 -89°; N7-C8-O16-C17 -34°; C8-O16-C17-F18 80°; S2 on C5 equatorial; C9 on C8 axial; O16 on C8 equatorial; C22 on C21 equatorial, 0.119
- 5: C1-S2-C5-C6 -62°; N7-C8-C9-C10 44°; C8-C9-C10-C11 79°; N7-C8-O16-C17 74°; C8-O16-C17-F18 -43°; S2 on C5 equatorial; C9 on C8 axial; O16 on C8 equatorial; C22 on C21 equatorial, 0.151